## Enthalpies of homolysis, calculated (gas phase, 298.15 K, machine-learned potential, ±0.02 eV)

### C=CC(C=O)c1cccs1

{"bond": "C-C", "radicals_formed": "C=C[CH]c1cccs1 + [CH]=O", "enthalpy_of_homolysis_ev": 2.567}
{"bond": "C-H", "radicals_formed": "C=C[C](C=O)c1cccs1 + [H]", "enthalpy_of_homolysis_ev": 3.145}
{"bond": "C-C", "radicals_formed": "[CH]=C + O=C[CH]c1cccs1", "enthalpy_of_homolysis_ev": 3.370}
{"bond": "C-C", "radicals_formed": "C=C[CH]C=O + [c]1cccs1", "enthalpy_of_homolysis_ev": 3.734}
{"bond": "C-H", "radicals_formed": "C=CC([C]=O)c1cccs1 + [H]", "enthalpy_of_homolysis_ev": 3.895}
{"bond": "C-H", "radicals_formed": "C=[C]C(C=O)c1cccs1 + [H]", "enthalpy_of_homolysis_ev": 4.700}
{"bond": "C-H", "radicals_formed": "[CH]=CC(C=O)c1cccs1 + [H]", "enthalpy_of_homolysis_ev": 4.837}
{"bond": "C-H", "radicals_formed": "C=CC(C=O)c1c[c]cs1 + [H]", "enthalpy_of_homolysis_ev": 5.011}
{"bond": "C-H", "radicals_formed": "C=CC(C=O)c1[c]ccs1 + [H]", "enthalpy_of_homolysis_ev": 5.019}
{"bond": "C-H", "radicals_formed": "C=CC(C=O)c1cc[c]s1 + [H]", "enthalpy_of_homolysis_ev": 5.109}

### N#CCOCC(=O)O

{"bond": "C-O", "radicals_formed": "[CH2]C#N + [O]CC(=O)O", "enthalpy_of_homolysis_ev": 3.312}
{"bond": "C-O", "radicals_formed": "N#CC[O] + [CH2]C(=O)O", "enthalpy_of_homolysis_ev": 3.553}
{"bond": "C-H", "radicals_formed": "N#C[CH]OCC(=O)O + [H]", "enthalpy_of_homolysis_ev": 3.835}
{"bond": "C-C", "radicals_formed": "[CH2]OCC#N + O=[C]O", "enthalpy_of_homolysis_ev": 3.849}
{"bond": "C-H", "radicals_formed": "N#CCO[CH]C(=O)O + [H]", "enthalpy_of_homolysis_ev": 3.919}
{"bond": "C-O", "radicals_formed": "N#CCOC[C]=O + [OH]", "enthalpy_of_homolysis_ev": 4.732}
{"bond": "O-H", "radicals_formed": "N#CCOCC([O])=O + [H]", "enthalpy_of_homolysis_ev": 4.857}
{"bond": "C-C", "radicals_formed": "[C]#N + [CH2]OCC(=O)O", "enthalpy_of_homolysis_ev": 4.987}